Reaction enthalpies from bond strengths, computed (gas phase, 298.15 K, bond dissociation enthalpies in kJ/mol, from a machine-learned potential, ±2 kJ/mol):

O=C(CC1CC1)OCO + Cl (hydrogen chloride) -> O=C(CC1(Cl)CC1)OCO + [H][H] (hydrogen)
Broken: C-H in O=C(CC1CC1)OCO 447.5, Cl-H in Cl (hydrogen chloride) 431.1
Formed: C-Cl in O=C(CC1(Cl)CC1)OCO 379.1, H-H in [H][H] (hydrogen) 435.4
ΔH = 878.6 - 814.5 = 64.1 kJ/mol